Calculated conformers (gas phase, atoms numbered as in the SMILES, hydrogens last, machine-learned potential, ±0.1 kcal/mol)

CSCC(=O)C1CC1

conformer: shape | ΔE (kcal/mol)
1: C1-S2-C3-C4 -64°; S2-C3-C4-O5 104°; C3-C4-C6-C7 -144° | 0.00
2: C1-S2-C3-C4 62°; S2-C3-C4-O5 -110°; C3-C4-C6-C7 -146° | 0.01
3: C1-S2-C3-C4 66°; S2-C3-C4-O5 -3°; C3-C4-C6-C7 -148° | 2.00
4: C1-S2-C3-C4 177°; S2-C3-C4-O5 120°; C3-C4-C6-C7 -149° | 2.67

CSCC(=O)OC(C)=O

1: C1-S2-C3-C4 -61°; S2-C3-C4-O5 127°; C3-C4-O6-C7 -37°; C4-O6-C7-C8 160° | 0.00
2: C1-S2-C3-C4 73°; S2-C3-C4-O5 -90°; C3-C4-O6-C7 -160°; C4-O6-C7-C8 42° | 0.72
3: C1-S2-C3-C4 87°; S2-C3-C4-O5 106°; C3-C4-O6-C7 163°; C4-O6-C7-C8 -35° | 1.44
4: C1-S2-C3-C4 -70°; S2-C3-C4-O5 87°; C3-C4-O6-C7 -176°; C4-O6-C7-C8 38° | 1.88
5: C1-S2-C3-C4 64°; S2-C3-C4-O5 7°; C3-C4-O6-C7 82°; C4-O6-C7-C8 178° | 1.96

CSCC(=O)P(C)C

1: C1-S2-C3-C4 70°; S2-C3-C4-O5 -87°; C3-C4-P6-C7 -48° | 0.00
2: C1-S2-C3-C4 69°; S2-C3-C4-O5 -89°; C3-C4-P6-C7 172° | 0.77
3: C1-S2-C3-C4 66°; S2-C3-C4-O5 -110°; C3-C4-P6-C7 150° | 1.14
4: C1-S2-C3-C4 63°; S2-C3-C4-O5 6°; C3-C4-P6-C7 -155° | 1.85
5: C1-S2-C3-C4 169°; S2-C3-C4-O5 81°; C3-C4-P6-C7 157° | 2.96